**Calculated reaction enthalpies from bond strengths (isolated molecules, 298.15 K, bond dissociation enthalpies in kcal/mol, ±0.5 kcal/mol)**

CC(C)(C)C1NC(=O)C1Br + hydrogen chloride (Cl) -> O=C1NC(Cl)C1Br + isobutane (CC(C)C); broken C-C in CC(C)(C)C1NC(=O)C1Br 87.1, Cl-H in hydrogen chloride (Cl) 103.0; formed C-Cl in O=C1NC(Cl)C1Br 82.6, C-H in isobutane (CC(C)C) 96.8; ΔH 190.1 - 179.4 = 10.7 kcal/mol